**Molecules in contact (calculated, gas phase, best geometry found, against the relaxed molecules far apart, from a machine-learned potential, ±0.1 kcal/mol)**

pair	binding energy (kcal/mol)	closest contact
SC/C=C/CCl with Cc1ccccc1 (toluene)	5.8	H···C 2.62 Å